**Vibrations (computed, isolated molecules, harmonic)**

C#C[C@@](O)(N(C)/C=N/O)[C@@]1(C)[C@@H](F)[C@@]1(O)[N+](=O)[O-], C9H12FN3O5

Frequencies (harmonic, cm-1): 45, 55, 78, 88, 106, 122, 145, 152, 168, 178, 189, 195, 223, 230, 261, 271, 300, 304, 316, 332, 354, 375, 404, 419, 435, 445, 455, 476, 510, 535, 554, 610, 653, 668, 678, 700, 748, 760, 844, 907, 927, 942, 971, 990, 1036, 1052, 1090, 1097, 1108, 1133, 1158, 1178, 1230, 1247, 1266, 1300, 1310, 1341, 1353, 1374, 1390, 1427, 1448, 1471, 1490, 1495, 1500, 1514, 1520, 1622, 1701, 2173, 3047, 3057, 3134, 3137, 3147, 3172, 3187, 3190, 3456, 3770, 3791, 3855
Zero-point energy: 580.7 kJ/mol
Entropy at 298.15 K (vibrations below 60 cm^-1 counted as 60): 578.3 J/(mol K)
Rotational constants (GHz): 0.523, 0.439, 0.317

C#C[C@@](O)(N(C)/C=N/O)[C@@]1(C)[C@@H](F)[C@]1(O)[N+](=O)[O-], C9H12FN3O5

Frequencies (harmonic, cm-1): 40, 53, 66, 87, 117, 122, 131, 169, 171, 193, 205, 210, 224, 228, 243, 292, 308, 312, 323, 329, 338, 361, 384, 413, 442, 474, 490, 522, 541, 550, 608, 636, 658, 674, 688, 705, 747, 775, 829, 922, 929, 953, 966, 991, 1012, 1045, 1053, 1069, 1104, 1135, 1153, 1178, 1216, 1250, 1280, 1306, 1328, 1337, 1375, 1384, 1426, 1438, 1448, 1462, 1475, 1494, 1506, 1508, 1525, 1615, 1703, 2177, 3044, 3057, 3131, 3136, 3147, 3173, 3179, 3216, 3455, 3646, 3778, 3855
Zero-point energy: 581.6 kJ/mol
Entropy at 298.15 K (vibrations below 60 cm^-1 counted as 60): 576.3 J/(mol K)
Rotational constants (GHz): 0.712, 0.300, 0.257